**Computed bonds broken and formed (isolated molecules, 298.15 K, bond dissociation enthalpies in kJ/mol, ±2 kJ/mol)**

N#CCC=Cc1cccc(CN)c1 + N (ammonia) → N#CN + CC=Cc1cccc(CN)c1: ΔH 38.0 kJ/mol
  broken: C-C in N#CCC=Cc1cccc(CN)c1 424.5, N-H in N (ammonia) 448.6
  formed: C-N in N#CN 489.3, C-H in CC=Cc1cccc(CN)c1 345.8

N#CCC=Cc1cccc(N)c1 + [H][H] (hydrogen) → C=Cc1cccc(N)c1 + CC#N (acetonitrile): ΔH -37.6 kJ/mol
  broken: C-C in N#CCC=Cc1cccc(N)c1 393.8, H-H in [H][H] (hydrogen) 435.4
  formed: C-H in C=Cc1cccc(N)c1 463.7, C-H in CC#N (acetonitrile) 403.1